Computed proton affinities (isolated molecules, 298.15 K, ±2 kJ/mol)

C=CCCc1cccc(C(=O)O)c1

ion formed	atom	proton affinity (kJ/mol)
C=CCCc1cccc(C(O)=[OH+])c1	O	842

C=CCCc1cccc(C(=O)OC)c1

ion formed	atom	proton affinity (kJ/mol)
C=CCCc1cccc(C(=[OH+])OC)c1	O	859

C=CCCc1cccc(CN)c1

ion formed	atom	proton affinity (kJ/mol)
C=CCCc1cccc(C[NH3+])c1	N	941